Computed isomers (isolated molecules, 298.15 K, from a machine-learned potential, ±0.2 kcal/mol)

C7H16N2O

| isomer | ΔH relative to the lowest isomer listed (kcal/mol) |
| --- | --- |
| CN(C)[C@H]1CO[C@H](CN)C1 | 0.0 |
| CN(C)[C@H]1CO[C@@H](CN)C1 | 0.8 |

C6H11NO4S

| isomer | ΔH relative to the lowest isomer listed (kcal/mol) |
| --- | --- |
| CC(=O)CC/C(=N\O)S(C)(=O)=O | 0.0 |
| CC(=O)CC/C(=N/O)S(C)(=O)=O | 2.2 |

C5H7N3O2

| isomer | ΔH relative to the lowest isomer listed (kcal/mol) |
| --- | --- |
| N#CCC(=O)O/N=C/CN | 0.0 |
| N#CCC(=O)O/N=C\CN | 1.5 |

C10H9NO2S

| isomer | ΔH relative to the lowest isomer listed (kcal/mol) |
| --- | --- |
| O/N=C(/Cc1ccco1)c1cccs1 | 0.0 |
| O/N=C(\Cc1ccco1)c1cccs1 | 0.1 |

C8H11Cl

| isomer | ΔH relative to the lowest isomer listed (kcal/mol) |
| --- | --- |
| C=C/C(=C/CCl)C1CC1 | 0.0 |
| C=C/C(=C\CCl)C1CC1 | 0.7 |

C9H9NO2S

| isomer | ΔH relative to the lowest isomer listed (kcal/mol) |
| --- | --- |
| O=C(O)C/N=C/C=C/c1cccs1 | 0.0 |
| O=C(O)C/N=C\C=C\c1cccs1 | 1.4 |
| O=C(O)C/N=C/C=C\c1cccs1 | 3.0 |
| O=C(O)C/N=C\C=C/c1cccs1 | 5.1 |